# Computed vibrations of FC/C=C\Cc1ccccc1, C10H11F (gas phase, harmonic)

Vibrational wavenumbers, cm⁻¹: 4, 26, 51, 117, 220, 245, 311, 354, 410, 475, 495, 542, 619, 628, 710, 738, 756, 838, 861, 923, 929, 981, 989, 1006, 1011, 1012, 1019, 1040, 1051, 1099, 1131, 1173, 1201, 1218, 1226, 1266, 1291, 1310, 1338, 1366, 1392, 1451, 1483, 1490, 1524, 1533, 1634, 1653, 1715, 3049, 3069, 3097, 3131, 3148, 3171, 3172, 3175, 3187, 3196, 3208
Zero-point energy: 481 kJ/mol
Entropy at 298.15 K (vibrations below 60 cm^-1 counted as 60): 421.0 J/(mol K)
Rotational constants (GHz): 2.466, 0.543, 0.470